**Calculated reaction enthalpies from bond strengths (isolated molecules, 298.15 K, bond dissociation enthalpies in kJ/mol, ±2 kJ/mol)**

c1ccc2c(c1)NCO2 + chlorine, ClCl -> hydrogen chloride, Cl + Clc1cccc2c1OCN2
Broken: H-C in c1ccc2c(c1)NCO2 480.1, Cl-Cl in chlorine, ClCl 242.0
Formed: H-Cl in hydrogen chloride, Cl 431.1, C-Cl in Clc1cccc2c1OCN2 407.3
ΔH = 722.1 - 838.4 = -116.3 kJ/mol